Conformers (calculated, isolated molecules, atoms numbered as in the SMILES, hydrogens last, machine-learned potential, ±0.1 kcal/mol)

C=CC(=O)OCc1ccc([N+](=O)[O-])cc1:

| conformer | shape | ΔE (kcal/mol) |
| --- | --- | --- |
| 1 | C1-C2-C3-O4 0°; C2-C3-O5-C6 -179°; C3-O5-C6-C7 85°; O5-C6-C7-C8 -96°; C9-C10-N11-O12 180° | 0.00 |
| 2 | C1-C2-C3-O4 -177°; C2-C3-O5-C6 -178°; C3-O5-C6-C7 85°; O5-C6-C7-C8 -96°; C9-C10-N11-O12 180° | 0.53 |
| 3 | C1-C2-C3-O4 0°; C2-C3-O5-C6 180°; C3-O5-C6-C7 174°; O5-C6-C7-C8 138°; C9-C10-N11-O12 1° | 0.75 |
| 4 | C1-C2-C3-O4 0°; C2-C3-O5-C6 -180°; C3-O5-C6-C7 179°; O5-C6-C7-C8 -89°; C9-C10-N11-O12 0° | 0.87 |
| 5 | C1-C2-C3-O4 -179°; C2-C3-O5-C6 180°; C3-O5-C6-C7 -180°; O5-C6-C7-C8 -65°; C9-C10-N11-O12 -2° | 1.26 |

C=CC(=O)OCc1ccco1:

| conformer | shape | ΔE (kcal/mol) |
| --- | --- | --- |
| 1 | C1-C2-C3-O4 0°; C2-C3-O5-C6 179°; C3-O5-C6-C7 -82°; O5-C6-C7-C8 91° | 0.00 |
| 2 | C1-C2-C3-O4 177°; C2-C3-O5-C6 177°; C3-O5-C6-C7 -81°; O5-C6-C7-C8 92° | 0.45 |
| 3 | C1-C2-C3-O4 -1°; C2-C3-O5-C6 -179°; C3-O5-C6-C7 178°; O5-C6-C7-C8 106° | 0.60 |
| 4 | C1-C2-C3-O4 -179°; C2-C3-O5-C6 180°; C3-O5-C6-C7 -178°; O5-C6-C7-C8 -106° | 1.00 |

C=C/C=C/C(=O)OCC(=O)OC:

| conformer | shape | ΔE (kcal/mol) |
| --- | --- | --- |
| 1 | C1-C2-C3-C4 -179°; C3-C4-C5-O6 1°; C4-C5-O7-C8 -177°; C5-O7-C8-C9 74°; O7-C8-C9-O10 6° | 0.00 |
| 2 | C1-C2-C3-C4 179°; C3-C4-C5-O6 -1°; C4-C5-O7-C8 179°; C5-O7-C8-C9 -70°; O7-C8-C9-O10 168° | 0.52 |
| 3 | C1-C2-C3-C4 180°; C3-C4-C5-O6 -179°; C4-C5-O7-C8 -177°; C5-O7-C8-C9 73°; O7-C8-C9-O10 8° | 0.56 |
| 4 | C1-C2-C3-C4 180°; C3-C4-C5-O6 177°; C4-C5-O7-C8 179°; C5-O7-C8-C9 -69°; O7-C8-C9-O10 167° | 1.08 |
| 5 | C1-C2-C3-C4 180°; C3-C4-C5-O6 180°; C4-C5-O7-C8 -180°; C5-O7-C8-C9 180°; O7-C8-C9-O10 0° | 1.80 |

C=C/C=C\C(=O)OCC(=O)OC:

| conformer | shape | ΔE (kcal/mol) |
| --- | --- | --- |
| 1 | C1-C2-C3-C4 179°; C3-C4-C5-O6 3°; C4-C5-O7-C8 -177°; C5-O7-C8-C9 74°; O7-C8-C9-O10 6° | 0.00 |
| 2 | C1-C2-C3-C4 180°; C3-C4-C5-O6 1°; C4-C5-O7-C8 -179°; C5-O7-C8-C9 70°; O7-C8-C9-O10 -168° | 0.49 |
| 3 | C1-C2-C3-C4 -178°; C3-C4-C5-O6 -169°; C4-C5-O7-C8 -178°; C5-O7-C8-C9 72°; O7-C8-C9-O10 11° | 1.61 |
| 4 | C1-C2-C3-C4 -178°; C3-C4-C5-O6 -149°; C4-C5-O7-C8 -175°; C5-O7-C8-C9 75°; O7-C8-C9-O10 8° | 1.64 |
| 5 | C1-C2-C3-C4 -180°; C3-C4-C5-O6 0°; C4-C5-O7-C8 180°; C5-O7-C8-C9 -180°; O7-C8-C9-O10 0° | 1.73 |

C=C/C=C/C(=O)OCC(F)F:

| conformer | shape | ΔE (kcal/mol) |
| --- | --- | --- |
| 1 | C1-C2-C3-C4 -179°; C3-C4-C5-O6 0°; C4-C5-O7-C8 -178°; C5-O7-C8-C9 -79°; O7-C8-C9-F10 -179° | 0.00 |
| 2 | C1-C2-C3-C4 -179°; C3-C4-C5-O6 179°; C4-C5-O7-C8 -178°; C5-O7-C8-C9 -80°; O7-C8-C9-F10 -178° | 0.51 |
| 3 | C1-C2-C3-C4 -180°; C3-C4-C5-O6 179°; C4-C5-O7-C8 179°; C5-O7-C8-C9 179°; O7-C8-C9-F10 -175° | 1.03 |
| 4 | C1-C2-C3-C4 -180°; C3-C4-C5-O6 0°; C4-C5-O7-C8 180°; C5-O7-C8-C9 -180°; O7-C8-C9-F10 60° | 1.46 |
| 5 | C1-C2-C3-C4 180°; C3-C4-C5-O6 -1°; C4-C5-O7-C8 -176°; C5-O7-C8-C9 104°; O7-C8-C9-F10 -56° | 1.72 |

C=C/C=C/C(=O)OC[C@@H]1CO1:

| conformer | shape | ΔE (kcal/mol) |
| --- | --- | --- |
| 1 | C1-C2-C3-C4 -179°; C3-C4-C5-O6 1°; C4-C5-O7-C8 180°; C5-O7-C8-C9 80°; O7-C8-C9-C10 147° | 0.00 |
| 2 | C1-C2-C3-C4 -180°; C3-C4-C5-O6 1°; C4-C5-O7-C8 -178°; C5-O7-C8-C9 -78°; O7-C8-C9-C10 -84° | 0.34 |
| 3 | C1-C2-C3-C4 -179°; C3-C4-C5-O6 -175°; C4-C5-O7-C8 -179°; C5-O7-C8-C9 81°; O7-C8-C9-C10 148° | 0.50 |
| 4 | C1-C2-C3-C4 -180°; C3-C4-C5-O6 179°; C4-C5-O7-C8 180°; C5-O7-C8-C9 179°; O7-C8-C9-C10 151° | 0.69 |
| 5 | C1-C2-C3-C4 180°; C3-C4-C5-O6 1°; C4-C5-O7-C8 -179°; C5-O7-C8-C9 180°; O7-C8-C9-C10 18° | 0.84 |